# Calculated bond dissociation enthalpy by substituent (isolated molecules, 298.15 K, machine-learned potential, ±2 kJ/mol)

substituent  molecule                          product                                    bond dissociation enthalpy (kJ/mol)
carboxy      O=C(O)COC(=S)Cc1ccc(C(F)(F)F)cc1  O=C(O)[CH]OC(=S)Cc1ccc(C(F)(F)F)cc1 + [H]  387.1
silyl        FC(F)(F)c1ccc(CC(=S)OC[SiH3])cc1  FC(F)(F)c1ccc(CC(=S)O[CH][SiH3])cc1 + [H]  392.8
allyl        C=CCCOC(=S)Cc1ccc(C(F)(F)F)cc1    C=CC[CH]OC(=S)Cc1ccc(C(F)(F)F)cc1 + [H]    413.6
H            COC(=S)Cc1ccc(C(F)(F)F)cc1        [CH2]OC(=S)Cc1ccc(C(F)(F)F)cc1 + [H]       416.9
aminomethyl  NCCOC(=S)Cc1ccc(C(F)(F)F)cc1      NC[CH]OC(=S)Cc1ccc(C(F)(F)F)cc1 + [H]      411.5

substituent  molecule                product                           bond dissociation enthalpy (kJ/mol)
H            CC(=O)NCOc1ccccc1       CC([NH])=O + [CH2]Oc1ccccc1       404.1
allyl        C=CCCC(=O)NCOc1ccccc1   C=CCCC([NH])=O + [CH2]Oc1ccccc1   410.9
cyanomethyl  N#CCCC(=O)NCOc1ccccc1   N#CCCC([NH])=O + [CH2]Oc1ccccc1   409.4
vinyl        C=CCC(=O)NCOc1ccccc1    C=CCC([NH])=O + [CH2]Oc1ccccc1    412.5
isopropyl    CC(C)CC(=O)NCOc1ccccc1  CC(C)CC([NH])=O + [CH2]Oc1ccccc1  409.1

substituent      molecule                    product                             bond dissociation enthalpy (kJ/mol)
methylthio       CSc1cccc(NCC(=O)O)c1        CSc1c[c]cc(NCC(=O)O)c1 + [H]        469.7
methoxycarbonyl  COC(=O)c1cccc(NCC(=O)O)c1   COC(=O)c1c[c]cc(NCC(=O)O)c1 + [H]   471.8
trifluoromethyl  O=C(O)CNc1cccc(C(F)(F)F)c1  O=C(O)CNc1c[c]cc(C(F)(F)F)c1 + [H]  473.2
chloro           O=C(O)CNc1cccc(Cl)c1        O=C(O)CNc1c[c]cc(Cl)c1 + [H]        471.6
cyclopropyl      O=C(O)CNc1cccc(C2CC2)c1     O=C(O)CNc1c[c]cc(C2CC2)c1 + [H]     466.3